Computed tautomers (gas phase, 298.15 K, ±1.7 kJ/mol)

tautomer A: tautomer B; ΔH (A to B) (kJ/mol); ΔG (A to B) (kJ/mol)
CCc1nccc(N)n1: CCc1nccc(=N)[nH]1; 49; 49
CCc1nccc(N)n1: CCc1nc(=N)cc[nH]1; 70; 69
CCc1nccc(N)n1: CC=C1N=C(N)C=CN1; 94; 91
CCc1nccc(O)n1: CC=C1N=CCC(O)=N1; 96; 95
CCc1nccc(O)n1: CC=C1N=CC=C(O)N1; 122; 119
CCc1nccc(O)n1: CC=C1NC=CC(=O)N1; 58; 53
CCc1nccc(O)n1: CCC1=NC(=O)CC=N1; 95; 92